## Calculated conformers of NCOC(=O)c1csnn1 (isolated molecules, atoms numbered as in the SMILES, hydrogens last, machine-learned potential, ±0.1 kcal/mol)

conformer: shape, relative energy (kcal/mol)
1: H11-N1-C2-O3 -61°; N1-C2-O3-C4 -180°; C2-O3-C4-O5 0°; O3-C4-C6-C7 180°, 0.00
2: H11-N1-C2-O3 62°; N1-C2-O3-C4 -180°; C2-O3-C4-O5 0°; O3-C4-C6-C7 -1°, 1.39
3: H11-N1-C2-O3 -132°; N1-C2-O3-C4 -70°; C2-O3-C4-O5 -2°; O3-C4-C6-C7 -180°, 1.82
4: H11-N1-C2-O3 112°; N1-C2-O3-C4 176°; C2-O3-C4-O5 0°; O3-C4-C6-C7 179°, 3.94
5: H11-N1-C2-O3 116°; N1-C2-O3-C4 -179°; C2-O3-C4-O5 0°; O3-C4-C6-C7 0°, 4.15